# Tautomeric equilibria (calculated, isolated molecules, 298.15 K, ±0.5 kcal/mol)

| tautomer A | tautomer B | ΔH (A to B) (kcal/mol) | ΔG (A to B) (kcal/mol) |
| --- | --- | --- | --- |
| CSC1CCCC(C(N)=O)C1 | CSC1CCCC(C(=N)O)C1 | 11.4 | 11.9 |
| CSC1CCCC(C(N)=O)C1 | CSC1CCCC(=C(N)O)C1 | 23.6 | 23.8 |
| C#Cc1cc(CN)ccc1OC(C)=O | C#Cc1cc(CN)ccc1OC(=C)O | 24.8 | 25.3 |
| COC(=O)c1cccc(C(=O)NCN)c1 | COC(=O)c1cccc(C(O)=NCN)c1 | 11.0 | 11.6 |
| C=CCNC(=O)C(N)C=O | C=CCNC(O)C(=N)C=O | 26.1 | 26.2 |
| C=CCNC(=O)C(N)C=O | C=CCN=C(O)C(=N)CO | 15.6 | 15.2 |
| C=CCNC(=O)C(N)C=O | C=CCNC(=O)C(N)=CO | -0.5 | -0.2 |
| C=CCNC(=O)C(N)C=O | C=CCNC(O)=C(N)C=O | 4.8 | 5.7 |
| CON1CCC(OC(C)=O)C1 | C=C(O)OC1CCN(OC)C1 | 25.9 | 26.6 |
| Cc1nncc(CC2CS2)c1N | Cc1n[nH]cc(CC2CS2)c1=N | 7.6 | 7.4 |
| CC(CCC#N)C(=O)O | CC(CCC#N)=C(O)O | 23.6 | 23.6 |
| CC(=O)NCC(=O)OCC#N | CC(O)=NC=C(O)OCC#N | 31.1 | 31.5 |
| CC(=O)NCC(=O)OCC#N | CC(O)=NCC(=O)OCC#N | 13.5 | 14.7 |
| CC(=O)NCC(=O)OCC#N | C=C(O)NCC(=O)OCC#N | 24.6 | 25.3 |
| CC(=O)NCC(=O)OCC#N | CC(=O)NC=C(O)OCC#N | 19.1 | 20.1 |
| NCOC(=O)C(N)C=O | NCOC(O)=C(N)C=O | 11.6 | 11.8 |
| NCOC(=O)C(N)C=O | N=C(CO)C(=O)OCN | 6.3 | 6.1 |
| NCOC(=O)C(N)C=O | N=C(C=O)C(O)OCN | 21.0 | 21.1 |
| NCOC(=O)C(N)C=O | NCOC(=O)C(N)=CO | -3.0 | -2.5 |
| c1ccc(CNc2nn[nH]n2)cc1 | c1ccc(CN=c2nn[nH][nH]2)cc1 | 29.3 | 29.4 |
| c1ccc(CNc2nn[nH]n2)cc1 | c1ccc(CN=c2[nH]nn[nH]2)cc1 | 11.8 | 11.5 |
| c1ccc(CNc2nn[nH]n2)cc1 | c1ccc(CNc2nnn[nH]2)cc1 | 0.7 | 0.7 |
| CCCOC(=O)CCC | CCC=C(O)OCCC | 25.7 | 25.4 |
| COC(=O)COC(F)(F)F | COC(O)=COC(F)(F)F | 25.8 | 25.9 |